# Bonds broken and formed, calculated (gas phase, 298.15 K, bond dissociation enthalpies in kJ/mol, ±2 kJ/mol)

CS(=O)CCC1CO1 + chloromethane (CCl) -> methyloxirane (CC1CO1) + CS(=O)CCCl
Broken: C-C in CS(=O)CCC1CO1 398, C-Cl in chloromethane (CCl) 350
Formed: C-C in methyloxirane (CC1CO1) 405, C-Cl in CS(=O)CCCl 344
ΔH = 748 - 749 = -1 kJ/mol

CS(=O)CCc1ccncc1 + chloromethane (CCl) -> CCCS(C)=O + Clc1ccncc1
Broken: C-C in CS(=O)CCc1ccncc1 425, C-Cl in chloromethane (CCl) 350
Formed: C-C in CCCS(C)=O 369, C-Cl in Clc1ccncc1 402
ΔH = 775 - 771 = 4 kJ/mol

CC(C)(C)CCl + hydrogen bromide (Br) -> CC(C)(C)Br + chloromethane (CCl)
Broken: C-C in CC(C)(C)CCl 363, Br-H in hydrogen bromide (Br) 365
Formed: C-Br in CC(C)(C)Br 297, C-H in chloromethane (CCl) 415
ΔH = 728 - 712 = 16 kJ/mol

2 chloromethane (CCl) -> chloroethane (CCCl) + hydrogen chloride (Cl)
Broken: C-H in chloromethane (CCl) 415, C-Cl in chloromethane (CCl) 350
Formed: C-C in chloroethane (CCCl) 373, H-Cl in hydrogen chloride (Cl) 431
ΔH = 765 - 804 = -39 kJ/mol